Computed conformers (gas phase, atoms numbered as in the SMILES, hydrogens last, ±0.4 kJ/mol)

NNc1c(S(=O)(=O)c2nnsn2)ccc(O)c1C(F)(F)F:

conformer	shape	relative energy (kJ/mol)
1	H22-N1-N2-C3 -38°; N1-N2-C3-C4 -85°; C3-C4-S5-O6 -166°; C4-S5-C8-N9 -38°; C14-C15-O16-H27 180°; hydrogen bond N1-H···O7 2.07 Å	0.0
2	H22-N1-N2-C3 125°; N1-N2-C3-C4 -38°; C3-C4-S5-O6 -163°; C4-S5-C8-N9 39°; C14-C15-O16-H27 -180°	0.0
3	H22-N1-N2-C3 100°; N1-N2-C3-C4 -139°; C3-C4-S5-O6 172°; C4-S5-C8-N9 -71°; C14-C15-O16-H27 -169°; hydrogen bond N2-H···O7 1.97 Å	1.1
4	H22-N1-N2-C3 -101°; N1-N2-C3-C4 138°; C3-C4-S5-O6 -35°; C4-S5-C8-N9 -173°; C14-C15-O16-H27 169°; hydrogen bond N2-H···O6 1.94 Å	5.4
5	H22-N1-N2-C3 -92°; N1-N2-C3-C4 -124°; C3-C4-S5-O6 -42°; C4-S5-C8-N9 175°; C14-C15-O16-H27 -171°; hydrogen bond N2-H···O6 2.02 Å	6.3

NNc1c(S(N)(=O)=O)cc(CO)nc1C(F)(F)F:

conformer	shape	relative energy (kJ/mol)
1	H19-N1-N2-C3 -41°; N1-N2-C3-C4 -86°; C3-C4-S5-N6 -53°; C4-S5-N6-H22 56°; C9-C10-C11-O12 -176°; hydrogen bond N1-H···O7 2.09 Å; hydrogen bond O12-H···N13 2.02 Å	0.0
2	H19-N1-N2-C3 -109°; N1-N2-C3-C4 -52°; C3-C4-S5-N6 78°; C4-S5-N6-H22 -56°; C9-C10-C11-O12 174°; hydrogen bond O12-H···N13 2.02 Å	3.9
3	H19-N1-N2-C3 -100°; N1-N2-C3-C4 19°; C3-C4-S5-N6 -80°; C4-S5-N6-H22 -147°; C9-C10-C11-O12 -179°; hydrogen bond O12-H···N13 2.01 Å	13.3
4	H19-N1-N2-C3 -85°; N1-N2-C3-C4 -151°; C3-C4-S5-N6 -69°; C4-S5-N6-H22 119°; C9-C10-C11-O12 -174°; hydrogen bond N2-H···O7 1.97 Å; hydrogen bond O12-H···N13 2.02 Å	14.9
5	H19-N1-N2-C3 103°; N1-N2-C3-C4 88°; C3-C4-S5-N6 60°; C4-S5-N6-H22 -93°; C9-C10-C11-O12 175°; hydrogen bond O12-H···N13 2.02 Å	20.9

NNc1c(Sc2ncc[nH]2)nnc2ocnc12:

conformer	shape	relative energy (kJ/mol)
1	H18-N1-N2-C3 -43°; N1-N2-C3-C4 176°; C3-C4-S5-C6 -68°; C4-S5-C6-N7 87°; hydrogen bond N2-H···N7 2.07 Å	0.0
2	H18-N1-N2-C3 -43°; N1-N2-C3-C4 169°; C3-C4-S5-C6 -134°; C4-S5-C6-N7 141°; hydrogen bond N10-H···N11 2.14 Å	1.1

NNc1c[nH]c(NCC(F)(F)F)n1:

conformer	shape	relative energy (kJ/mol)
1	H14-N1-N2-C3 -31°; N1-N2-C3-C4 -24°; N5-C6-N7-C8 -178°; C6-N7-C8-C9 -168°; N7-C8-C9-F10 64°	0.0
2	H14-N1-N2-C3 -32°; N1-N2-C3-C4 -22°; N5-C6-N7-C8 167°; C6-N7-C8-C9 -89°; N7-C8-C9-F10 -59°	0.7
3	H14-N1-N2-C3 -88°; N1-N2-C3-C4 -21°; N5-C6-N7-C8 -177°; C6-N7-C8-C9 -169°; N7-C8-C9-F10 -175°	3.8
4	H14-N1-N2-C3 -88°; N1-N2-C3-C4 -22°; N5-C6-N7-C8 -51°; C6-N7-C8-C9 105°; N7-C8-C9-F10 62°	4.4
5	H14-N1-N2-C3 -154°; N1-N2-C3-C4 19°; N5-C6-N7-C8 -169°; C6-N7-C8-C9 90°; N7-C8-C9-F10 -61°	4.7

NNc1c[nH]c2cc(OC[C@H]3CCCCCCN3)ccc12:

conformer	shape	relative energy (kJ/mol)
1	H22-N1-N2-C3 84°; N1-N2-C3-C4 -19°; C7-C8-O9-C10 -5°; C8-O9-C10-C11 -78°; O9-C10-C11-C12 -176°	0.0
2	H22-N1-N2-C3 84°; N1-N2-C3-C4 -18°; C7-C8-O9-C10 0°; C8-O9-C10-C11 -179°; O9-C10-C11-C12 61°	5.4
3	H22-N1-N2-C3 84°; N1-N2-C3-C4 -19°; C7-C8-O9-C10 -177°; C8-O9-C10-C11 176°; O9-C10-C11-C12 -74°	7.5
4	H22-N1-N2-C3 -32°; N1-N2-C3-C4 -19°; C7-C8-O9-C10 173°; C8-O9-C10-C11 -76°; O9-C10-C11-C12 -178°	10.4
5	H22-N1-N2-C3 -84°; N1-N2-C3-C4 20°; C7-C8-O9-C10 -163°; C8-O9-C10-C11 68°; O9-C10-C11-C12 59°	13.8

NNc1c[nH]cc1CSc1cn[nH]c1:

conformer	shape	relative energy (kJ/mol)
1	H15-N1-N2-C3 -83°; N1-N2-C3-C4 15°; C6-C7-C8-S9 -113°; C7-C8-S9-C10 56°; C8-S9-C10-C11 98°	0.0
2	H15-N1-N2-C3 -34°; N1-N2-C3-C4 -15°; C6-C7-C8-S9 112°; C7-C8-S9-C10 -56°; C8-S9-C10-C11 76°	0.6
3	H15-N1-N2-C3 -36°; N1-N2-C3-C4 -23°; C6-C7-C8-S9 86°; C7-C8-S9-C10 52°; C8-S9-C10-C11 -81°	1.1